Conformers (computed, gas phase, atoms numbered as in the SMILES, hydrogens last, machine-learned potential, ±0.4 kJ/mol):

CN(/C=C/C1CC1)CCC#N

conformer: shape | energy above the lowest (kJ/mol)
1: C1-N2-C3-C4 -6°; C3-C4-C5-C6 -33°; C1-N2-C8-C9 -68°; N2-C8-C9-C10 -179° | 0.00
2: C1-N2-C3-C4 -4°; C3-C4-C5-C6 -33°; C1-N2-C8-C9 -75°; N2-C8-C9-C10 71° | 1.36
3: C1-N2-C3-C4 6°; C3-C4-C5-C6 -97°; C1-N2-C8-C9 75°; N2-C8-C9-C10 -72° | 1.65
4: C1-N2-C3-C4 -154°; C3-C4-C5-C6 -104°; C1-N2-C8-C9 73°; N2-C8-C9-C10 178° | 3.23
5: C1-N2-C3-C4 154°; C3-C4-C5-C6 -100°; C1-N2-C8-C9 131°; N2-C8-C9-C10 -66° | 4.79

CN(/C=C\C1CC1)CCC#N

1: C1-N2-C3-C4 -174°; C3-C4-C5-C6 103°; C1-N2-C8-C9 77°; N2-C8-C9-C10 175° | 0.00
2: C1-N2-C3-C4 179°; C3-C4-C5-C6 61°; C1-N2-C8-C9 -88°; N2-C8-C9-C10 67° | 2.65
3: C1-N2-C3-C4 14°; C3-C4-C5-C6 58°; C1-N2-C8-C9 -91°; N2-C8-C9-C10 63° | 4.61
4: C1-N2-C3-C4 -42°; C3-C4-C5-C6 -45°; C1-N2-C8-C9 112°; N2-C8-C9-C10 -180° | 9.91

CN(/C=C\C1CC1)COc1ccccc1

1: C1-N2-C3-C4 -146°; C3-C4-C5-C6 179°; C1-N2-C8-O9 67°; N2-C8-O9-C10 176°; C8-O9-C10-C11 -1° | 0.00
2: C1-N2-C3-C4 161°; C3-C4-C5-C6 -152°; C1-N2-C8-O9 -68°; N2-C8-O9-C10 -177°; C8-O9-C10-C11 -3° | 3.74
3: C1-N2-C3-C4 26°; C3-C4-C5-C6 148°; C1-N2-C8-O9 67°; N2-C8-O9-C10 -178°; C8-O9-C10-C11 177° | 5.86
4: C1-N2-C3-C4 -29°; C3-C4-C5-C6 163°; C1-N2-C8-O9 -66°; N2-C8-O9-C10 177°; C8-O9-C10-C11 3° | 6.63

CN(/C=C/C1CCC1)CB(O)O

1: C1-N2-C3-C4 -4°; C3-C4-C5-C6 -130°; C1-N2-C9-B10 -70°; N2-C9-B10-O11 159°; C9-B10-O11-H27 177° | 0.00
2: C1-N2-C3-C4 -153°; C3-C4-C5-C6 125°; C1-N2-C9-B10 73°; N2-C9-B10-O11 -153°; C9-B10-O11-H27 -177° | 0.35
3: C1-N2-C3-C4 152°; C3-C4-C5-C6 131°; C1-N2-C9-B10 -71°; N2-C9-B10-O11 -25°; C9-B10-O11-H27 -8° | 11.43
4: C1-N2-C3-C4 -155°; C3-C4-C5-C6 -131°; C1-N2-C9-B10 82°; N2-C9-B10-O11 -34°; C9-B10-O11-H27 177° | 22.25